Computed deprotonation enthalpies of [O-][N+]#CB(O)O (isolated molecules, 298.15 K, from a machine-learned potential, ±1.8 kJ/mol)

| ion formed | atom | deprotonation enthalpy (kJ/mol) |
| --- | --- | --- |
| [O-][N+]#CB([O-])O | O | 1412 |